# Computed enthalpies of isomers (gas phase, 298.15 K)

## C13H13NO3S2 (±1.2 kJ/mol)

| isomer | enthalpy above the lowest of these (kJ/mol) |
| --- | --- |
| N#Cc1cccc(S(=O)(=O)[C@H]2C[C@@H]3OCC[C@H]3S2)c1 | 47.0 |
| N#Cc1cccc(S(=O)(=O)[C@H]2C[C@H]3OCC[C@@H]3S2)c1 | 45.1 |
| N#Cc1cccc(S(=O)(=O)[C@H]2C[C@H]3OCC[C@H]3S2)c1 | 3.6 |
| N#Cc1cccc(S(=O)(=O)[C@H]2C[C@@H]3OCC[C@@H]3S2)c1 | 0.0 |

## C7H12FNO (±0.8 kJ/mol)

| isomer | enthalpy above the lowest of these (kJ/mol) |
| --- | --- |
| NC(=O)[C@H]1CC[C@H](CF)C1 | 2.3 |
| NC(=O)[C@H]1CC[C@@H](CF)C1 | 0.0 |

## C10H14N6O (±3 kJ/mol)

| isomer | enthalpy above the lowest of these (kJ/mol) |
| --- | --- |
| NN(/C=N/O)c1c[nH]c(NCc2cc[nH]c2)c1 | 202.7 |
| C#C[C@H]1N[C@](C(N)=O)(N(C)C)Cc2nn[nH]c21 | 140.7 |
| N[C@H](c1cncc2[nH]nnc12)N1CC[C@H](O)C1 | 17.6 |
| CC(=O)[C@H](c1nc[nH]n1)c1n[nH]cc1N(C)C | 0.0 |

## C14H20N2O2S (±1.2 kJ/mol)

| isomer | enthalpy above the lowest of these (kJ/mol) |
| --- | --- |
| O=S(=O)(N[C@H]1CC[C@H]2CCC[C@H]2C1)c1cccnc1 | 2.9 |
| O=S(=O)(N[C@H]1CC[C@@H]2CCC[C@@H]2C1)c1cccnc1 | 2.6 |
| O=S(=O)(N[C@H]1CC[C@H]2CCC[C@@H]2C1)c1cccnc1 | 0.1 |
| O=S(=O)(N[C@H]1CC[C@@H]2CCC[C@H]2C1)c1cccnc1 | 0.0 |

## C14H17N (±3 kJ/mol)

| isomer | enthalpy above the lowest of these (kJ/mol) |
| --- | --- |
| C(=C\[C@H]1CCN1)/c1ccc2c(c1)CCC2 | 184.1 |
| CCc1ccc2ccc(C(C)C)cc2n1 | 2.8 |
| CCc1ccc2ccc(C(C)C)nc2c1 | 1.6 |
| Cc1ccc2ccc(C(C)(C)C)cc2n1 | 0.0 |

## C11H11NO2S (±1 kJ/mol)

| isomer | enthalpy above the lowest of these (kJ/mol) |
| --- | --- |
| CS(=O)(=O)C/C=C\c1cccc(C#N)c1 | 6.7 |
| CS(=O)(=O)C/C=C/c1cccc(C#N)c1 | 0.0 |